Calculated bond strengths (gas phase, 298.15 K, machine-learned potential, ±1.8 kJ/mol)

[N-]=[N+]=NCCF:

bond: radicals formed | bond dissociation enthalpy (kJ/mol)
- C-F: [CH2]CN=[N+]=[N-] + fluorine atom ([F]) | 473.1
- C-H: [N-]=[N+]=NC[CH]F + hydrogen atom ([H]) | 418.3
- C-H: [N-]=[N+]=N[CH]CF + hydrogen atom ([H]) | 381.2
- C-C: [CH2]N=[N+]=[N-] + [CH2]F | 347.6
- C-N: [N]=[N+]=[N-] + [CH2]CF | 302.5

NC(O)CC=O:

- O-H: NC([O])CC=O + hydrogen atom ([H]) | 454.7
- N-H: [NH]C(O)CC=O + hydrogen atom ([H]) | 429.0
- C-O: N[CH]CC=O + hydroxyl radical ([OH]) | 396.7
- C-H: N[C](O)CC=O + hydrogen atom ([H]) | 393.5
- C-H: NC(O)[CH]C=O + hydrogen atom ([H]) | 391.9
- C-H: NC(O)C[C]=O + hydrogen atom ([H]) | 377.9
- C-N: amino radical ([NH2]) + O=CC[CH]O | 371.4
- C-C: [CH2]C(N)O + formyl radical ([CH]=O) | 361.1
- C-C: N[CH]O + [CH2]C=O | 342.7